Reaction thermochemistry, calculated (isolated molecules, 298.15 K, ±1.1 kcal/mol)

| reaction | type | heat of reaction (kcal/mol) |
| --- | --- | --- |
| CC(C)c1cc2ccnnc2nc1CNC1CCCCC1 + methane, C ⇌ propane, CCC + Cc1cc2ccnnc2nc1CNC1CCCCC1 | exchange of groups with methane | 2.9 |
| CC(C)c1cc2ccnnc2nc1CNC1CCCCC1 + nitric acid, O[N+](=O)[O-] ⇌ CC(C)c1c(CNC2CCCCC2)nc2nnccc2c1[N+](=O)[O-] + water, O | nitration of the aromatic ring with nitric acid | -21.8 |